Computed proton affinities of CC(=O)OCC=Cc1cccc(S)c1 (gas phase, 298.15 K, ±2 kJ/mol)

ion formed: atom | proton affinity (kJ/mol)
- CC(=[OH+])OCC=Cc1cccc(S)c1: O | 853
- CC(=O)OCC=Cc1cccc([SH2+])c1: S | 798
- CC(=O)[OH+]CC=Cc1cccc(S)c1: O | 774